# Calculated enthalpies of isomers (gas phase, 298.15 K)

## C11H16N2O (±1 kJ/mol)

isomer: relative enthalpy (kJ/mol)
- CCC#C[C@H]1CNC[C@H](CO)[C@H]1C#N: 0
- CCC#C[C@H]1CNC[C@@H](CO)[C@H]1C#N: 2
- CCC#C[C@H]1CNC[C@H](CO)[C@@H]1C#N: 2
- CCC#C[C@H]1CNC[C@@H](CO)[C@@H]1C#N: 4

## C11H13N3O2S (±1.1 kJ/mol)

- C[S@](=O)[C@@H](N)C(=O)NCc1ccc(C#N)cc1: 0
- C[S@](=O)[C@H](N)C(=O)NCc1ccc(C#N)cc1: 3

## C14H16BrF2N4PS (±1.4 kJ/mol)

- CC#Cc1cc(S[C@](F)(CBr)C[P@](C)CC#N)c([C@H](N)F)nn1: 0
- CC#Cc1cc(S[C@](F)(CBr)C[P@](C)CC#N)c([C@@H](N)F)nn1: 1
- CC#Cc1cc(S[C@](F)(CBr)C[P@@](C)CC#N)c([C@H](N)F)nn1: 5
- CC#Cc1cc(S[C@](F)(CBr)C[P@@](C)CC#N)c([C@@H](N)F)nn1: 11

## C14H18O (±3 kJ/mol)

- CCc1ccc2cc(C(C)(C)C)oc2c1: 0
- CC(=O)[C@H]1CC[C@@H](Cc2ccccc2)C1: 6
- CC(C)(C)[C@H](C=O)/C=C/c1ccccc1: 79
- CC(=O)C[C@H](c1ccccc1)C1CCC1: 86
- CCC1=CCC[C@H]1c1ccc(OC)cc1: 91
- COc1ccc(/C=C/C=C/C(C)C)cc1: 133

## C9H10F3NO (±1 kJ/mol)

- N#CC[C@H]1CCC=C[C@@H]1OC(F)(F)F: 0
- N#CC[C@H]1CCC=C[C@H]1OC(F)(F)F: 2

## C5H11NO2S2 (±1.9 kJ/mol)

- NS(=O)(=O)[C@H]1CCC[C@@H]1S: 0
- CS(=O)(=O)N1CC[C@H](S)C1: 45
- CS(=O)(=O)[C@H]1CCSCN1: 47
- CS(=O)(=O)[C@H]1CCN(S)C1: 95
- C=CCNS(=O)(=O)CSC: 107

## C12H11F3O (±3 kJ/mol)

- CC(=O)[C@H]1C[C@@H]1c1ccc(C(F)(F)F)cc1: 0
- O/C=C\[C@H]1C[C@@H]1c1ccc(C(F)(F)F)cc1: 69
- C=C(/C=C/c1ccc(OC)cc1)C(F)(F)F: 72
- C=CC[C@H]1O[C@@H]1c1ccc(C(F)(F)F)cc1: 101
- FC(F)(F)/C=C/[C@H]1C[C@@H]1Oc1ccccc1: 112
- FC(F)(F)c1ccc([C@H]2C[C@@H]2[C@H]2CO2)cc1: 136

## C11H16O (±0.9 kJ/mol)

- C=CC/C=C\OCC(=C)CC=C: 0
- C=CC/C=C/OCC(=C)CC=C: 1